**Calculated conformers (gas phase, atoms numbered as in the SMILES, hydrogens last, ±0.1 kcal/mol)**

**C(=C\[C@H]1CCCN1)/c1ccccn1**

conformer: shape | relative energy (kcal/mol)
1: C1-C2-C3-C4 124°; C2-C1-C8-C9 180° | 0.00
2: C1-C2-C3-C4 -130°; C2-C1-C8-C9 178° | 0.21
3: C1-C2-C3-C4 124°; C2-C1-C8-C9 -178° | 0.70
4: C1-C2-C3-C4 -113°; C2-C1-C8-C9 -179° | 1.04
5: C1-C2-C3-C4 11°; C2-C1-C8-C9 -9° | 1.10

**C(=C/[C@H]1CCCNC1)/c1cc[nH]c1**

1: C1-C2-C3-C4 97°; C2-C1-C9-C10 -20°; C2 on C3 equatorial | 0.00
2: C1-C2-C3-C4 -36°; C2-C1-C9-C10 119°; C2 on C3 equatorial | 4.12
3: C1-C2-C3-C4 -85°; C2-C1-C9-C10 -116°; C2 on C3 equatorial | 4.26
4: C1-C2-C3-C4 -85°; C2-C1-C9-C10 -112°; C2 on C3 equatorial | 4.74
5: C1-C2-C3-C4 103°; C2-C1-C9-C10 149° | 6.21

**C(=C/[C@H]1CCCNC1)/c1ncc2ccsc2n1**

1: C1-C2-C3-C4 148°; C2-C1-C9-N10 -165°; C2 on C3 equatorial | 0.00
2: C1-C2-C3-C4 148°; C2-C1-C9-N10 14°; C2 on C3 equatorial | 0.20
3: C1-C2-C3-C4 85°; C2-C1-C9-N10 173°; C2 on C3 axial | 1.74
4: C1-C2-C3-C4 151°; C2-C1-C9-N10 -166°; C2 on C3 axial | 1.77
5: C1-C2-C3-C4 155°; C2-C1-C9-N10 8°; C2 on C3 axial | 1.86

**C(=C\[C@H]1CCCNC1)/c1ncc2ccsc2n1**

1: C1-C2-C3-C4 118°; C2-C1-C9-N10 -180°; C2 on C3 equatorial | 0.00
2: C1-C2-C3-C4 119°; C2-C1-C9-N10 -1°; C2 on C3 equatorial | 0.21
3: C1-C2-C3-C4 -121°; C2-C1-C9-N10 1°; C2 on C3 equatorial | 0.21
4: C1-C2-C3-C4 -2°; C2-C1-C9-N10 -180°; C2 on C3 equatorial | 0.30
5: C1-C2-C3-C4 -124°; C2-C1-C9-N10 178°; C2 on C3 equatorial | 1.26

**C(=C/[C@H]1CCCNCOC1)/c1cncs1**

1: C1-C2-C3-C4 142°; C2-C1-C11-C12 -175° | 0.00
2: C1-C2-C3-C4 98°; C2-C1-C11-C12 -31° | 0.02
3: C1-C2-C3-C4 132°; C2-C1-C11-C12 37° | 0.96
4: C1-C2-C3-C4 95°; C2-C1-C11-C12 56° | 1.06
5: C1-C2-C3-C4 81°; C2-C1-C11-C12 52° | 1.14

**C(=C\[C@H]1CCCNCOC1)/c1cncs1**

1: C1-C2-C3-C4 -119°; C2-C1-C11-C12 -176° | 0.00
2: C1-C2-C3-C4 108°; C2-C1-C11-C12 -180° | 0.19
3: C1-C2-C3-C4 8°; C2-C1-C11-C12 178° | 0.78
4: C1-C2-C3-C4 119°; C2-C1-C11-C12 179° | 0.95
5: C1-C2-C3-C4 121°; C2-C1-C11-C12 179° | 1.12